Reaction energies, computed (isolated molecules, 298.15 K, ±1.9 kJ/mol)

reaction                                                          heat of reaction (kJ/mol)
COCOOCCl + hydrogen chloride, Cl = COCOOC + chlorine, ClCl        127.2
methanol, CO + COCO = COCOOC + hydrogen, [H][H]                   285.6
OB(O)COOCCl + hydrogen chloride, Cl = COOCB(O)O + chlorine, ClCl  130.6
methanol, CO + OCB(O)O = COOCB(O)O + hydrogen, [H][H]             283.1
COOCCl + hydrogen bromide, Br = COOCBr + hydrogen chloride, Cl    -6.5
COOCN + hydrogen bromide, Br = COOCBr + ammonia, N                2.9